# Proton affinities of O=C(O)CN1CCCO1, calculated (gas phase, 298.15 K, from a machine-learned potential, ±2 kJ/mol)

ion formed: atom | proton affinity (kJ/mol)
O=C(O)C[NH+]1CCCO1: N | 922
O=C(O)CN1CCC[OH+]1: O | 857